# Deprotonation enthalpies (computed, gas phase, 298.15 K, ±0.5 kcal/mol)

## NC(=O)c1ncccn1

| ion formed | atom | deprotonation enthalpy (kcal/mol) |
| --- | --- | --- |
| [NH-]C(=O)c1ncccn1 | N | 362.7 |

## O=C(O)CC1CCC(=O)N1

| ion formed | atom | deprotonation enthalpy (kcal/mol) |
| --- | --- | --- |
| O=C([O-])CC1CCC(=O)N1 | O | 333.3 |
| O=C(O)CC1CCC(=O)[N-]1 | N | 341.9 |
| O=C(O)[CH-]C1CCC(=O)N1 | C | 355.5 |
| O=C(O)CC1C[CH-]C(=O)N1 | C | 361.2 |